## Reaction thermochemistry, calculated (isolated molecules, 298.15 K, from a machine-learned potential, ±3 kJ/mol)

| reaction | type | heat of reaction (kJ/mol) | Gibbs energy of reaction (kJ/mol) |
| --- | --- | --- | --- |
| O=C(Cl)CCc1ccccc1 + chlorine (ClCl) = O=C(Cl)C(Cl)Cc1ccccc1 + hydrogen chloride (Cl) | chlorination of a saturated carbon | -106.4 | -101.5 |
| O=C(Cl)CCc1ccccc1 + nitric acid (O[N+](=O)[O-]) = O=C(Cl)CCc1ccccc1[N+](=O)[O-] + water (O) | nitration of the aromatic ring with nitric acid | -120.2 | -109.6 |
| CS(=O)(=O)C=CCC(N)=O + water (O) = CS(=O)(=O)C(O)CCC(N)=O | addition of water to the C=C bond | -58.0 | -9.3 |
| CS(=O)(=O)C=CCC(N)=O + methane (C) = C=CS(C)(=O)=O + CCC(N)=O | exchange of groups with methane | 27.0 | 11.2 |
| NCC(=O)OC[N+](=O)[O-] + methane (C) = ethylamine (CCN) + O=COC[N+](=O)[O-] | exchange of groups with methane | 46.1 | 39.1 |
| NCC(=O)OC[N+](=O)[O-] + chlorine (ClCl) = NC(Cl)C(=O)OC[N+](=O)[O-] + hydrogen chloride (Cl) | chlorination of a saturated carbon | -124.0 | -119.5 |
| C#CNC(N)=O + hydrogen ([H][H]) = C=CNC(N)=O | hydrogenation of the C#C bond to C=C | -194.9 | -156.2 |
| C#CNC(N)=O + water (O) = C#CNC(=O)O + ammonia (N) | hydrolysis of the C(=O)-N bond | 15.0 | 16.6 |
| CN(C)CC#CCC(=O)O = CC#CCN(C)C + carbon dioxide (O=C=O) | loss of carbon dioxide | -40.1 | -87.1 |
| CN(C)CC#CCC(=O)O + chlorine (ClCl) = CN(C)CC#CC(Cl)C(=O)O + hydrogen chloride (Cl) | chlorination of a saturated carbon | -90.7 | -88.1 |
| C1CCC23CCCCC2COCC3C1 + chlorine (ClCl) = ClC1CCCC23CCCCC2COCC13 + hydrogen chloride (Cl) | chlorination of a saturated carbon | -134.8 | -132.2 |
| C1CCC23CCCCC2COCC3C1 + chlorine (ClCl) = ClC1CCC2COCC3CCCCC32C1 + hydrogen chloride (Cl) | chlorination of a saturated carbon | -128.4 | -125.4 |
| CS(=O)(=O)c1ncccc1O + nitric acid (O[N+](=O)[O-]) = CS(=O)(=O)c1nc([N+](=O)[O-])ccc1O + water (O) | nitration of the aromatic ring with nitric acid | -115.8 | -109.9 |
| CS(=O)(=O)c1ncccc1O + chlorine (ClCl) = CS(=O)(=O)c1nc(Cl)ccc1O + hydrogen chloride (Cl) | chlorination of the aromatic ring | -122.7 | -120.4 |
| CN(C)N1CCOC(Cl)C1 = CN(C)N1C=COCC1 + hydrogen chloride (Cl) | loss of hydrogen chloride | 53.5 | 6.6 |
| CN(C)N1CCOC(Cl)C1 + water (O) = CN(C)N1CCOC(O)C1 + hydrogen chloride (Cl) | exchange of chlorine for hydroxyl | -1.5 | 2.3 |